Conformers, calculated (isolated molecules, atoms numbered as in the SMILES, hydrogens last, from a machine-learned potential, ±0.4 kJ/mol)

**C[C@H](CC=O)Cc1ccncc1**

{"conformer": "1", "shape": "C1-C2-C3-C4 165°; C2-C3-C4-O5 -5°; C1-C2-C6-C7 -70°; C2-C6-C7-C8 -75°", "energy_above_the_lowest_kj_per_mol": 0.00}
{"conformer": "2", "shape": "C1-C2-C3-C4 71°; C2-C3-C4-O5 8°; C1-C2-C6-C7 -175°; C2-C6-C7-C8 -115°", "energy_above_the_lowest_kj_per_mol": 1.03}
{"conformer": "3", "shape": "C1-C2-C3-C4 171°; C2-C3-C4-O5 -5°; C1-C2-C6-C7 71°; C2-C6-C7-C8 95°", "energy_above_the_lowest_kj_per_mol": 1.73}
{"conformer": "4", "shape": "C1-C2-C3-C4 -65°; C2-C3-C4-O5 -3°; C1-C2-C6-C7 178°; C2-C6-C7-C8 -107°", "energy_above_the_lowest_kj_per_mol": 1.92}
{"conformer": "5", "shape": "C1-C2-C3-C4 71°; C2-C3-C4-O5 6°; C1-C2-C6-C7 -61°; C2-C6-C7-C8 -68°", "energy_above_the_lowest_kj_per_mol": 2.97}

**O=C(O)/C=C/C=C/C=C\OC(F)(F)F**

{"conformer": "1", "shape": "O1-C2-O3-H15 0°; O1-C2-C4-C5 0°; C4-C5-C6-C7 180°; C6-C7-C8-C9 180°; C8-C9-O10-C11 180°", "energy_above_the_lowest_kj_per_mol": 0.00}
{"conformer": "2", "shape": "O1-C2-O3-H15 0°; O1-C2-C4-C5 180°; C4-C5-C6-C7 -180°; C6-C7-C8-C9 -180°; C8-C9-O10-C11 180°", "energy_above_the_lowest_kj_per_mol": 1.30}
{"conformer": "3", "shape": "O1-C2-O3-H15 0°; O1-C2-C4-C5 0°; C4-C5-C6-C7 -21°; C6-C7-C8-C9 179°; C8-C9-O10-C11 -173°", "energy_above_the_lowest_kj_per_mol": 13.18}